Calculated proton affinities (gas phase, 298.15 K, ±0.02 eV)

**CSCC(=O)C=CCC(F)(F)F**

| ion formed | atom | proton affinity (eV) |
| --- | --- | --- |
| C[SH+]CC(=O)C=CCC(F)(F)F | S | 8.745 |
| CSCC(=[OH+])C=CCC(F)(F)F | O | 8.675 |

**CC(C)CNC(=O)C(N)S**

| ion formed | atom | proton affinity (eV) |
| --- | --- | --- |
| CC(C)CNC(=[OH+])C(N)S | O | 9.550 |
| CC(C)CNC(=O)C([NH3+])S | N | 9.534 |
| CC(C)CNC(=O)C(N)[SH2+] | S | 8.579 |

**CSc1cccc(NCS)c1**

| ion formed | atom | proton affinity (eV) |
| --- | --- | --- |
| CSc1cccc([NH2+]CS)c1 | N | 9.365 |
| C[SH+]c1cccc(NCS)c1 | S | 8.829 |